Relaxed molecules: calculated positions (Å); atoms in the order of the SMILES, hydrogens last

C#CCc1ccc(C=O)[nH]1

17
C#CCc1ccc(C=O)[nH]1
C -2.402 0.924 -2.216
C -1.331 0.375 -2.160
C -0.033 -0.283 -2.034
C 0.459 -0.314 -0.615
C 1.652 -0.797 -0.100
C 1.617 -0.592 1.294
C 0.404 0.009 1.591
C -0.166 0.442 2.844
O -1.263 0.962 2.937
N -0.277 0.166 0.414
H -3.345 1.406 -2.289
H 0.695 0.235 -2.659
H -0.109 -1.301 -2.417
H 2.448 -1.241 -0.673
H 2.379 -0.847 2.010
H 0.464 0.273 3.732
H -1.191 0.584 0.340

Bonds of each atom but hydrogen, with their lengths:
C1: C2 1.205, H11 1.062
C2: C1 1.205, C3 1.461
C3: C2 1.461, C4 1.502, H12 1.090, H13 1.090
C4: C3 1.502, C5 1.386, N10 1.353
C5: C4 1.386, C6 1.409, H14 1.077
C6: C5 1.409, C7 1.386, H15 1.076
C7: C6 1.386, C8 1.443, N10 1.369
C8: C7 1.443, O9 1.218, H16 1.102
O9: C8 1.218
N10: C4 1.353, C7 1.369, H17 1.008

Angles: C1–C2–C3 178°, C2–C3–C4 112°, C3–C4–C5 130°, C3–C4–N10 122°, C5–C4–N10 108°, C4–C5–C6 107°, C5–C6–C7 107°, C6–C7–C8 131°, C6–C7–N10 108°, C8–C7–N10 121°, C7–C8–O9 123°, C4–N10–C7 110°

CN(/C=C/C(C)(C)C)CC=O

28
CN(/C=C/C(C)(C)C)CC=O
C 1.507 -2.097 2.058
N 1.541 -1.189 0.925
C 0.445 -0.328 0.836
C -0.172 0.066 -0.286
C -1.285 1.083 -0.363
C -2.471 0.442 -1.090
C -0.795 2.284 -1.178
C -1.741 1.562 1.011
C 1.957 -1.796 -0.313
C 2.592 -0.777 -1.236
O 2.698 -0.933 -2.425
H 0.783 -2.910 1.922
H 1.233 -1.542 2.953
H 2.494 -2.528 2.208
H 0.136 0.058 1.799
H 0.133 -0.337 -1.244
H -3.276 1.167 -1.222
H -2.859 -0.405 -0.524
H -2.172 0.085 -2.076
H -0.454 1.969 -2.165
H 0.036 2.779 -0.676
H -1.599 3.010 -1.313
H -0.935 2.063 1.547
H -2.559 2.274 0.897
H -2.101 0.732 1.621
H 2.728 -2.537 -0.093
H 1.146 -2.309 -0.848
H 2.992 0.117 -0.726

Bonds of each atom but hydrogen, with their lengths:
C1: N2 1.452, H12 1.097, H13 1.088, H14 1.087
N2: C1 1.452, C3 1.397, C9 1.440
C3: N2 1.397, C4 1.340, H15 1.083
C4: C3 1.340, C5 1.510, H16 1.083
C5: C4 1.510, C6 1.532, C7 1.532, C8 1.525
C6: C5 1.532, H17 1.091, H18 1.090, H19 1.090
C7: C5 1.532, H20 1.091, H21 1.090, H22 1.092
C8: C5 1.525, H23 1.090, H24 1.090, H25 1.091
C9: N2 1.440, C10 1.514, H26 1.092, H27 1.099
C10: C9 1.514, O11 1.204, H28 1.104
O11: C10 1.204

Angles: C1–N2–C3 115°, C1–N2–C9 114°, C3–N2–C9 116°, N2–C3–C4 127°, C3–C4–C5 125°, C4–C5–C6 108°, C4–C5–C7 109°, C4–C5–C8 113°, C6–C5–C7 109°, C6–C5–C8 109°, C7–C5–C8 109°, N2–C9–C10 111°, C9–C10–O11 123°

C3=C4 E: N2 and C5 on opposite sides

NC(=O)[C@H]1C[C@@H]1/C=C\c1ccc(Cl)cc1

27
NC(=O)[C@H]1C[C@@H]1/C=C\c1ccc(Cl)cc1
N -2.202 -1.816 2.607
C -2.371 -0.898 1.617
O -2.675 0.258 1.846
C -2.117 -1.398 0.240
C -2.879 -0.749 -0.884
C -1.437 -0.413 -0.706
C -0.438 -0.932 -1.655
C 0.844 -0.552 -1.757
C 1.563 0.414 -0.917
C 2.596 1.167 -1.488
C 3.316 2.090 -0.743
C 3.012 2.256 0.600
Cl 3.909 3.398 1.542
C 2.011 1.508 1.204
C 1.295 0.591 0.445
H -2.433 -1.542 3.545
H -2.065 -2.786 2.402
H -1.846 -2.438 0.126
H -3.597 0.002 -0.591
H -3.151 -1.380 -1.717
H -1.242 0.548 -0.251
H -0.797 -1.679 -2.356
H 1.426 -0.984 -2.564
H 2.833 1.031 -2.535
H 4.106 2.672 -1.193
H 1.800 1.638 2.254
H 0.538 -0.009 0.929

Bonds of each atom but hydrogen, with their lengths:
N1: C2 1.361, H16 1.004, H17 1.001
C2: N1 1.361, O3 1.217, C4 1.487
O3: C2 1.217
C4: C2 1.487, C5 1.505, C6 1.526, H18 1.081
C5: C4 1.505, C6 1.491, H19 1.080, H20 1.080
C6: C4 1.526, C5 1.491, C7 1.472, H21 1.081
C7: C6 1.472, C8 1.341, H22 1.085
C8: C7 1.341, C9 1.468, H23 1.085
C9: C8 1.468, C10 1.400, C15 1.399
C10: C9 1.400, C11 1.388, H24 1.082
C11: C10 1.388, C12 1.387, H25 1.080
C12: C11 1.387, Cl13 1.731, C14 1.388
Cl13: C12 1.731
C14: C12 1.388, C15 1.389, H26 1.079
C15: C9 1.399, C14 1.389, H27 1.080

Angles: N1–C2–O3 122°, N1–C2–C4 115°, O3–C2–C4 122°, C2–C4–C5 117°, C2–C4–C6 116°, C5–C4–C6 59°, C4–C5–C6 61°, C4–C6–C5 60°, C4–C6–C7 118°, C5–C6–C7 120°, C6–C7–C8 127°, C7–C8–C9 128°, C8–C9–C10 119°, C8–C9–C15 123°, C10–C9–C15 118°, C9–C10–C11 121°, C10–C11–C12 119°, C11–C12–Cl13 119°, C11–C12–C14 121°, Cl13–C12–C14 120°, C12–C14–C15 119°, C9–C15–C14 121°

C7=C8 Z: C6 and C9 on the same side